**Calculated tautomers (gas phase, 298.15 K, ±1.7 kJ/mol)**

tautomer A: tautomer B | ΔH (A to B) (kJ/mol) | ΔG (A to B) (kJ/mol) | B at equilibrium (%)
NC(=O)C=C(O)CB(O)O: NC(=O)CC(O)=CB(O)O | 30 | 30 | <1
NC(=O)C=C(O)CB(O)O: NC(=O)CC(=O)CB(O)O | 3 | 4 | 17
NC(=O)C=C(O)CB(O)O: N=C(O)C=C(O)CB(O)O | 75 | 77 | <1
NC(=O)C=C(O)CB(O)O: NC(O)=CC(O)=CB(O)O | 85 | 88 | <1
NC(=O)CC(O)=CCF: NC(=O)CC(=O)CCF | -34 | -35 | >99
NC(=O)CC(O)=CCF: NC(=O)C=C(O)CCF | -41 | -39 | >99
NC(=O)CC(O)=CCF: N=C(O)CC(=O)CCF | 19 | 20 | <1
NC(=O)CC(O)=CCF: N=C(O)C=C(O)CCF | 30 | 33 | <1
NC(=O)CC(O)=CCO: NC(O)=CC(O)=CCO | 69 | 70 | <1
NC(=O)CC(O)=CCO: N=C(O)CC(O)=CCO | 56 | 54 | <1
NC(=O)CC(O)=CCO: NC(O)=CC(=O)CCO | -15 | -15 | >99
NC(=O)CC(O)=CCO: NC(=O)C=C(O)CCO | -42 | -41 | >99
NCC(O)=CCCO: N=CC(O)CCCO | -1 | -2 | 70
NCC(O)=CCCO: NCC(=O)CCCO | -38 | -40 | >99
NCC(O)=CCCO: NC=C(O)CCCO | -10 | -8 | 96
NCCC(O)=CC1CO1: NCCC(=O)CC1CO1 | -27 | -30 | >99
NCCC(O)=CC1CO1: NCC=C(O)CC1CO1 | 1 | 0 | 51
O=C(O)C=C(O)CF: O=C(C=C(O)O)CF | 27 | 27 | <1
O=C(O)C=C(O)CF: O=C(O)CC(=O)CF | 11 | 6 | 8
O=C(O)C=C(O)CF: O=C(O)CC(O)=CF | 51 | 48 | <1
O=C(O)C=C(O)CF: OC(O)=CC(O)=CF | 120 | 117 | <1
O=C(O)CC(O)=Cc1ccccc1: O=C(C=C(O)O)Cc1ccccc1 | -5 | -4 | 81
O=C(O)CC(O)=Cc1ccccc1: O=C(O)CC(=O)Cc1ccccc1 | -25 | -28 | >99
O=C(O)CC(O)=Cc1ccccc1: OC(O)=CC(O)=Cc1ccccc1 | 72 | 72 | <1
O=C(O)CC(O)=Cc1ccccc1: O=C(O)C=C(O)Cc1ccccc1 | -36 | -35 | >99
O=C(O)CC=C(O)CC1CCC1: OC(O)=CCC(O)=CC1CCC1 | 108 | 107 | <1
O=C(O)CC=C(O)CC1CCC1: O=C(O)CCC(=O)CC1CCC1 | -41 | -43 | >99
O=C(O)CC=C(O)CC1CCC1: OC(O)=CC=C(O)CC1CCC1 | 93 | 92 | <1
O=C(O)CC=C(O)CC1CCC1: O=C(CC=C(O)O)CC1CCC1 | 68 | 70 | <1
O=C(O)CCC(O)=CCc1ccccc1: OC(O)=CCC(O)=CCc1ccccc1 | 96 | 98 | <1
O=C(O)CCC(O)=CCc1ccccc1: O=C(CC=C(O)O)CCc1ccccc1 | 46 | 47 | <1
O=C(O)CCC(O)=CCc1ccccc1: OC(O)=CC=C(O)CCc1ccccc1 | 85 | 84 | <1
O=C(O)CCC(O)=CCc1ccccc1: O=C(O)CCC(=O)CCc1ccccc1 | -45 | -46 | >99
O=CC=C(O)CC(=O)O: O=CCC(=O)C=C(O)O | 29 | 29 | <1
O=CC=C(O)CC(=O)O: O=CCC(=O)CC(=O)O | 10 | 5 | 12
O=CC=C(O)CC(=O)O: O=C(C=CO)C=C(O)O | 23 | 29 | <1
O=CC=C(O)CC(=O)O: O=C(O)C=C(O)C=CO | -3 | 1 | 36
O=[N+]([O-])c1ccc(C=C(O)CC(F)F)cc1: O=C(Cc1ccc([N+](=O)[O-])cc1)CC(F)F | -24 | -25 | >99
O=[N+]([O-])c1ccc(C=C(O)CC(F)F)cc1: O=[N+]([O-])c1ccc(CC(O)=CC(F)F)cc1 | 13 | 13 | <1
O=[N+]([O-])c1ccc(C=C(O)CC2CCC2)cc1: O=[N+]([O-])c1ccc(CC(O)=CC2CCC2)cc1 | 13 | 12 | <1
O=[N+]([O-])c1ccc(C=C(O)CC2CCC2)cc1: O=C(Cc1ccc([N+](=O)[O-])cc1)CC1CCC1 | -30 | -31 | >99